Geometry (computed, gas phase, Å, at the energy minimum)

COC(=O)[C@@H]1CN(N(C)C)CCO1, C8H16N2O3

29
COC(=O)[C@@H]1CN(N(C)C)CCO1 C8H16N2O3
C -1.427 -3.799 0.354
O -0.990 -2.765 -0.536
C 0.226 -2.287 -0.259
O 0.919 -2.689 0.640
C 0.699 -1.219 -1.245
C 1.347 -0.070 -0.488
N 0.303 0.685 0.179
N 0.875 1.632 1.081
C 1.305 2.875 0.456
C -0.054 1.881 2.166
C -0.616 1.229 -0.814
C -1.263 0.061 -1.530
O -0.289 -0.773 -2.144
H -0.728 -4.631 0.339
H -1.500 -3.415 1.368
H -2.399 -4.106 -0.014
H 1.456 -1.710 -1.859
H 1.909 0.542 -1.209
H 2.028 -0.459 0.263
H 1.871 3.444 1.192
H 1.964 2.661 -0.384
H 0.474 3.500 0.105
H -0.971 2.392 1.840
H 0.437 2.513 2.905
H -0.320 0.933 2.623
H -1.388 1.816 -0.316
H -0.105 1.867 -1.548
H -1.903 0.408 -2.338
H -1.860 -0.519 -0.824

Rotational constants (GHz): 1.361, 0.522, 0.472

CS(=O)(=O)c1nc(F)c(C(=O)N(C(F)F)[C@@H]2COSC2)nc1NO, C10H11F3N4O5S2

35
CS(=O)(=O)c1nc(F)c(C(=O)N(C(F)F)[C@@H]2COSC2)nc1NO C10H11F3N4O5S2
C -3.278 2.021 1.590
S -2.453 2.908 0.311
O -1.523 3.809 0.940
O -3.421 3.412 -0.609
C -1.500 1.609 -0.471
N -2.140 0.443 -0.521
C -1.468 -0.594 -0.924
F -2.096 -1.765 -0.953
C -0.113 -0.533 -1.238
C 0.656 -1.760 -1.645
O 0.536 -2.187 -2.773
N 1.468 -2.341 -0.696
C 2.248 -3.453 -1.112
F 3.560 -3.205 -0.874
F 1.939 -4.544 -0.370
C 1.650 -1.925 0.702
C 0.351 -1.764 1.514
O 0.082 -0.370 1.651
S 1.534 0.345 2.077
C 2.449 -0.608 0.846
N 0.511 0.632 -1.264
C -0.172 1.728 -0.914
N 0.537 2.908 -0.941
O -0.198 4.017 -1.392
H -3.958 1.303 1.146
H -3.817 2.786 2.145
H -2.537 1.536 2.219
H 2.089 -3.661 -2.163
H 2.218 -2.734 1.151
H -0.508 -2.225 1.031
H 0.496 -2.198 2.504
H 3.457 -0.787 1.212
H 2.487 -0.082 -0.103
H 1.369 2.825 -1.508
H -0.456 4.454 -0.568

Rotational constants (GHz): 0.415, 0.138, 0.131

CCC(=O)[C@@H](O)[C@H]1CO1, C6H10O3

19
CCC(=O)[C@@H](O)[C@H]1CO1 C6H10O3
C 1.811 -1.334 -1.850
C 1.283 -0.361 -0.811
C -0.210 -0.194 -0.866
O -0.931 -0.894 -1.542
C -0.846 0.906 -0.015
O -2.236 0.835 -0.120
C -0.371 0.783 1.416
C -1.315 0.681 2.523
O -0.619 -0.476 2.038
H 1.366 -2.317 -1.714
H 1.568 -0.999 -2.857
H 2.892 -1.427 -1.767
H 1.743 0.626 -0.910
H 1.521 -0.703 0.200
H -0.485 1.869 -0.402
H -2.409 0.109 -0.737
H 0.617 1.188 1.611
H -1.009 1.011 3.507
H -2.370 0.697 2.296

Rotational constants (GHz): 2.829, 1.122, 0.922

O=Cc1cccc(NC(=O)Cc2ccccc2)c1, C15H13NO2

31
O=Cc1cccc(NC(=O)Cc2ccccc2)c1 C15H13NO2
O -0.324 1.318 -4.296
C -1.494 1.337 -3.989
C -2.010 1.001 -2.645
C -3.378 1.071 -2.398
C -3.855 0.760 -1.131
C -2.987 0.380 -0.114
C -1.612 0.312 -0.369
N -0.667 -0.067 0.596
C -0.869 -0.346 1.917
O -1.951 -0.319 2.469
C 0.389 -0.709 2.705
C 1.684 -0.729 1.944
C 2.121 -1.894 1.314
C 3.294 -1.901 0.568
C 4.046 -0.738 0.440
C 3.620 0.429 1.064
C 2.447 0.432 1.812
C -1.130 0.623 -1.637
H -2.267 1.618 -4.726
H -4.055 1.367 -3.189
H -4.914 0.810 -0.924
H -3.355 0.139 0.868
H 0.287 -0.116 0.277
H 0.184 -1.684 3.149
H 0.433 0.004 3.528
H 1.537 -2.801 1.410
H 3.621 -2.813 0.088
H 4.957 -0.742 -0.140
H 4.201 1.336 0.971
H 2.119 1.343 2.297
H -0.070 0.580 -1.860

Rotational constants (GHz): 0.609, 0.255, 0.192

C=C(C)/C=C/N(C)C[N+](=O)[O-], C7H12N2O2

23
C=C(C)/C=C/N(C)C[N+](=O)[O-] C7H12N2O2
C 0.287 3.450 0.261
C -0.280 2.253 0.480
C -1.360 2.084 1.509
C 0.151 1.087 -0.282
C -0.375 -0.139 -0.122
N -0.048 -1.266 -0.866
C 1.040 -1.175 -1.817
C -0.348 -2.517 -0.322
N 0.664 -3.014 0.735
O 0.406 -4.094 1.240
O 1.630 -2.316 0.980
H 1.068 3.572 -0.477
H -0.018 4.324 0.817
H -1.058 1.370 2.277
H -2.279 1.710 1.056
H -1.579 3.032 1.993
H 0.937 1.249 -1.008
H -1.147 -0.316 0.615
H 1.987 -0.940 -1.325
H 0.818 -0.402 -2.551
H 1.138 -2.126 -2.334
H -1.295 -2.520 0.210
H -0.340 -3.307 -1.068

Rotational constants (GHz): 2.126, 0.519, 0.475

C=C(C)/C=C\N(C)C[N+](=O)[O-], C7H12N2O2

23
C=C(C)/C=C\N(C)C[N+](=O)[O-] C7H12N2O2
C 0.211 1.825 1.333
C 0.563 1.811 0.040
C 0.383 3.019 -0.834
C 1.209 0.662 -0.609
C 1.075 -0.657 -0.389
N 0.195 -1.317 0.483
C 0.457 -2.738 0.660
C -1.157 -0.941 0.475
N -1.912 -1.344 -0.807
O -1.298 -1.911 -1.692
O -3.097 -1.058 -0.825
H -0.226 2.710 1.776
H 0.378 0.969 1.973
H 1.345 3.347 -1.232
H -0.061 3.844 -0.281
H -0.254 2.786 -1.688
H 1.908 0.915 -1.397
H 1.714 -1.330 -0.948
H 1.492 -2.875 0.963
H 0.269 -3.309 -0.252
H -0.181 -3.118 1.455
H -1.719 -1.427 1.267
H -1.295 0.135 0.528

Rotational constants (GHz): 1.517, 0.762, 0.636